Calculated conformers (gas phase, atoms numbered as in the SMILES, hydrogens last, from a machine-learned potential, ±0.004 eV)

OB(O)[C@@H]1CC[C@H](N[C@@H]2CCCN2)CS1

conformer	shape	relative energy (eV)
1	H16-O1-B2-O3 179°; O1-B2-O3-H17 -179°; O1-B2-C4-C5 -84°; C6-C7-N8-C9 157°; C7-N8-C9-C10 -174°; B2 on C4 equatorial; N8 on C7 axial	0.000
2	H16-O1-B2-O3 -2°; O1-B2-O3-H17 -1°; O1-B2-C4-C5 104°; C6-C7-N8-C9 175°; C7-N8-C9-C10 -61°; B2 on C4 axial; N8 on C7 equatorial	0.164
3	H16-O1-B2-O3 -2°; O1-B2-O3-H17 4°; O1-B2-C4-C5 44°; C6-C7-N8-C9 95°; C7-N8-C9-C10 -72°; B2 on C4 axial; N8 on C7 equatorial	0.197

OB(O)[C@@H]1CC[C@H](Sc2ncns2)SCNC1

conformer	shape	relative energy (eV)
1	H18-O1-B2-O3 0°; O1-B2-O3-H19 179°; O1-B2-C4-C5 79°; C6-C7-S8-C9 72°; C7-S8-C9-N10 14°; hydrogen bond N16-H···O1 2.29 Å	0.000
2	H18-O1-B2-O3 -1°; O1-B2-O3-H19 -1°; O1-B2-C4-C5 -84°; C6-C7-S8-C9 165°; C7-S8-C9-N10 -163°	0.087
3	H18-O1-B2-O3 -179°; O1-B2-O3-H19 0°; O1-B2-C4-C5 14°; C6-C7-S8-C9 -72°; C7-S8-C9-N10 0°	0.094
4	H18-O1-B2-O3 172°; O1-B2-O3-H19 177°; O1-B2-C4-C5 133°; C6-C7-S8-C9 168°; C7-S8-C9-N10 -167°; hydrogen bond O1-H···N16 1.89 Å	0.102
5	H18-O1-B2-O3 -178°; O1-B2-O3-H19 180°; O1-B2-C4-C5 120°; C6-C7-S8-C9 57°; C7-S8-C9-N10 -76°	0.298

OB(O)[C@@H]1CC[C@@]2(/C=N/c3ccnc(C(F)F)n3)CCC[C@@H]12

conformer	shape	relative energy (eV)
1	H23-O1-B2-O3 0°; O1-B2-O3-H24 176°; O1-B2-C4-C5 -60°; C6-C7-C8-N9 -8°; C8-N9-C10-C11 -135°	0.000
2	H23-O1-B2-O3 2°; O1-B2-O3-H24 180°; O1-B2-C4-C5 95°; C6-C7-C8-N9 -3°; C8-N9-C10-C11 -147°	0.090
3	H23-O1-B2-O3 -1°; O1-B2-O3-H24 1°; O1-B2-C4-C5 39°; C6-C7-C8-N9 3°; C8-N9-C10-C11 -148°	0.098
4	H23-O1-B2-O3 4°; O1-B2-O3-H24 -1°; O1-B2-C4-C5 174°; C6-C7-C8-N9 -69°; C8-N9-C10-C11 -147°	0.184
5	H23-O1-B2-O3 1°; O1-B2-O3-H24 -1°; O1-B2-C4-C5 87°; C6-C7-C8-N9 -3°; C8-N9-C10-C11 -148°	0.322

OB(O)[C@@H]1CC[C@@]2(/C=N\c3ccnc(C(F)F)n3)CCC[C@@H]12

conformer	shape	relative energy (eV)
1	H23-O1-B2-O3 -1°; O1-B2-O3-H24 -180°; O1-B2-C4-C5 119°; C6-C7-C8-N9 93°; C8-N9-C10-C11 122°	0.000
2	H23-O1-B2-O3 1°; O1-B2-O3-H24 -1°; O1-B2-C4-C5 82°; C6-C7-C8-N9 -153°; C8-N9-C10-C11 118°	0.015
3	H23-O1-B2-O3 -179°; O1-B2-O3-H24 1°; O1-B2-C4-C5 9°; C6-C7-C8-N9 30°; C8-N9-C10-C11 85°	0.058
4	H23-O1-B2-O3 -2°; O1-B2-O3-H24 0°; O1-B2-C4-C5 134°; C6-C7-C8-N9 94°; C8-N9-C10-C11 124°	0.075